Octopus cut from graphene, hydrogen on its rim, C86H30, heated, 1.5 ps at each temperature, computed

| temperature (K) | bonds left from before heating | pieces | outcome |
| --- | --- | --- | --- |
| 1000 | 100% | 1 | holds its shape |
| 1800 | 100% | 1 | holds its shape |
| 2500 | 100% | 1 | holds its shape |
| 3200 | 100% | 1 | holds its shape |
| 4000 | 99% | 1 | holds its shape |

Six-legged bug cut from graphene, hydrogen on its rim, C48H20, heated, 1.5 ps at each temperature

| temperature (K) | bonds left from before heating | pieces | outcome |
| --- | --- | --- | --- |
| 1000 | 100% | 1 | holds its shape |
| 1800 | 100% | 1 | holds its shape |
| 2500 | 100% | 1 | holds its shape |
| 3200 | 100% | 1 | holds its shape |
| 4000 | 100% | 1 | holds its shape |

Snake cut from graphene, hydrogen on its rim, C52H26, heated, 1.5 ps at each temperature

| temperature (K) | bonds left from before heating | pieces | outcome |
| --- | --- | --- | --- |
| 1000 | 100% | 1 | holds its shape |
| 1800 | 100% | 1 | holds its shape |
| 2500 | 100% | 1 | holds its shape |
| 3200 | 100% | 1 | holds its shape |
| 4000 | 100% | 1 | holds its shape |

Spider cut from graphene, hydrogen on its rim, C64H28, heated, 1.5 ps at each temperature

temperature (K)	bonds left from before heating	pieces	outcome
1000	100%	1	holds its shape
1800	100%	1	holds its shape
2500	100%	1	holds its shape
3200	100%	1	bends but holds
4000	98%	1	holds its shape

Spider cut from graphene, hydrogen on its rim, C70H26, heated, 1.5 ps at each temperature

| temperature (K) | bonds left from before heating | pieces | outcome |
| --- | --- | --- | --- |
| 1000 | 100% | 1 | holds its shape |
| 1800 | 100% | 1 | holds its shape |
| 2500 | 100% | 1 | holds its shape |
| 3200 | 100% | 1 | holds its shape |
| 4000 | 100% | 1 | holds its shape |

Strip cut from graphene, hydrogen on its rim, C30H14, heated, 1.5 ps at each temperature

| temperature (K) | bonds left from before heating | pieces | outcome |
| --- | --- | --- | --- |
| 1000 | 100% | 1 | holds its shape |
| 1800 | 100% | 1 | holds its shape |
| 2500 | 100% | 1 | holds its shape |
| 3200 | 100% | 1 | holds its shape |
| 4000 | 94% | 1 | holds its shape |